## Vibrations of CSC(C)(C)CN, C5H13NS, calculated (gas phase, harmonic)

Frequencies (harmonic, cm-1): 33, 132, 192, 210, 230, 244, 256, 286, 320, 337, 361, 411, 520, 588, 743, 816, 872, 917, 954, 962, 974, 980, 1027, 1113, 1138, 1205, 1237, 1259, 1354, 1380, 1396, 1401, 1419, 1472, 1487, 1492, 1495, 1502, 1505, 1518, 1671, 3027, 3030, 3033, 3048, 3072, 3101, 3108, 3120, 3123, 3137, 3143, 3491, 3581
Zero-point energy: 469 kJ/mol
Entropy at 298.15 K (vibrations below 60 cm^-1 counted as 60): 394.6 J/(mol K)
Rotational constants (GHz): 2.390, 1.838, 1.531